Computed bond strengths (isolated molecules, 298.15 K, machine-learned potential, ±0.5 kcal/mol)

C=CCC(C=C)OC=CCO

| bond | radicals formed | bond dissociation enthalpy (kcal/mol) |
| --- | --- | --- |
| C-C | [CH]=C (vinyl radical) + [CH2]C(C=C)OC=CCO | 101.3 |
| C-C | [CH2]C=C (allyl radical) + C=C[CH]OC=CCO | 59.1 |
| C-C | C=CC[CH]OC=CCO + [CH]=C (vinyl radical) | 98.2 |
| C-O | C=C[CH]CC=C + [O]C=CCO | 50.8 |
| C-O | C=CCC([O])C=C + [CH]=CCO | 101.2 |
| C-C | [CH]=COC(C=C)CC=C + [CH2]O | 99.4 |
| C-O | [CH2]C=COC(C=C)CC=C + [OH] (hydroxyl radical) | 77.7 |
| C-H | [CH]=CCC(C=C)OC=CCO + [H] (hydrogen atom) | 110.7 |
| C-H | C=[C]CC(C=C)OC=CCO + [H] (hydrogen atom) | 108.1 |
| C-H | C=C[CH]C(C=C)OC=CCO + [H] (hydrogen atom) | 88.4 |
| C-H | C=CC[C](C=C)OC=CCO + [H] (hydrogen atom) | 83.8 |
| C-H | C=[C]C(CC=C)OC=CCO + [H] (hydrogen atom) | 108.9 |
| C-H | [CH]=CC(CC=C)OC=CCO + [H] (hydrogen atom) | 111.2 |
| C-H | C=CCC(C=C)O[C]=CCO + [H] (hydrogen atom) | 108.8 |
| C-H | C=CCC(C=C)OC=[C]CO + [H] (hydrogen atom) | 111.0 |
| C-H | C=CCC(C=C)OC=C[CH]O + [H] (hydrogen atom) | 81.5 |
| O-H | C=CCC(C=C)OC=CC[O] + [H] (hydrogen atom) | 105.5 |

C=CCC(C=C)OC=CF

| bond | radicals formed | bond dissociation enthalpy (kcal/mol) |
| --- | --- | --- |
| C-C | [CH]=C (vinyl radical) + [CH2]C(C=C)OC=CF | 101.9 |
| C-C | [CH2]C=C (allyl radical) + C=C[CH]OC=CF | 59.1 |
| C-C | C=CC[CH]OC=CF + [CH]=C (vinyl radical) | 98.4 |
| C-O | C=C[CH]CC=C + [O]C=CF | 47.6 |
| C-O | C=CCC([O])C=C + [CH]=CF | 100.4 |
| C-F | [CH]=COC(C=C)CC=C + [F] (fluorine atom) | 121.6 |
| C-H | [CH]=CCC(C=C)OC=CF + [H] (hydrogen atom) | 111.7 |
| C-H | C=[C]CC(C=C)OC=CF + [H] (hydrogen atom) | 108.6 |
| C-H | C=C[CH]C(C=C)OC=CF + [H] (hydrogen atom) | 87.8 |
| C-H | C=CC[C](C=C)OC=CF + [H] (hydrogen atom) | 84.0 |
| C-H | C=[C]C(CC=C)OC=CF + [H] (hydrogen atom) | 110.0 |
| C-H | [CH]=CC(CC=C)OC=CF + [H] (hydrogen atom) | 111.6 |
| C-H | C=CCC(C=C)O[C]=CF + [H] (hydrogen atom) | 109.7 |
| C-H | C=CCC(C=C)OC=[C]F + [H] (hydrogen atom) | 114.3 |

C=CCC(C=C)OC=COC

| bond | radicals formed | bond dissociation enthalpy (kcal/mol) |
| --- | --- | --- |
| C-C | [CH]=C (vinyl radical) + [CH2]C(C=C)OC=COC | 101.3 |
| C-C | [CH2]C=C (allyl radical) + C=C[CH]OC=COC | 58.1 |
| C-C | C=CC[CH]OC=COC + [CH]=C (vinyl radical) | 97.6 |
| C-O | C=C[CH]CC=C + COC=C[O] | 41.5 |
| C-O | C=CCC([O])C=C + [CH]=COC | 96.1 |
| C-O | [CH]=COC(C=C)CC=C + C[O] (methoxy radical) | 96.6 |
| C-O | C=CCC(C=C)OC=C[O] + [CH3] (methyl radical) | 52.2 |
| C-H | [CH]=CCC(C=C)OC=COC + [H] (hydrogen atom) | 111.5 |
| C-H | C=[C]CC(C=C)OC=COC + [H] (hydrogen atom) | 107.9 |
| C-H | C=C[CH]C(C=C)OC=COC + [H] (hydrogen atom) | 87.4 |
| C-H | C=CC[C](C=C)OC=COC + [H] (hydrogen atom) | 81.8 |
| C-H | C=[C]C(CC=C)OC=COC + [H] (hydrogen atom) | 108.8 |
| C-H | [CH]=CC(CC=C)OC=COC + [H] (hydrogen atom) | 111.5 |
| C-H | C=CCC(C=C)O[C]=COC + [H] (hydrogen atom) | 107.7 |
| C-H | C=CCC(C=C)OC=[C]OC + [H] (hydrogen atom) | 108.2 |
| C-H | [CH2]OC=COC(C=C)CC=C + [H] (hydrogen atom) | 97.6 |

C=CCC=COC(C=C)Cc1ccccc1

| bond | radicals formed | bond dissociation enthalpy (kcal/mol) |
| --- | --- | --- |
| C-C | [CH]=C (vinyl radical) + [CH2]C=COC(C=C)Cc1ccccc1 | 84.4 |
| C-C | [CH2]C=C (allyl radical) + [CH]=COC(C=C)Cc1ccccc1 | 87.7 |
| C-O | [CH]=CCC=C + C=CC([O])Cc1ccccc1 | 101.3 |
| C-O | C=CCC=C[O] + C=C[CH]Cc1ccccc1 | 49.7 |
| C-C | C=CCC=CO[CH]Cc1ccccc1 + [CH]=C (vinyl radical) | 98.4 |
| C-C | C=C[CH]OC=CCC=C + [CH2]c1ccccc1 (benzyl radical) | 62.2 |
| C-C | [CH2]C(C=C)OC=CCC=C + [c]1ccccc1 (phenyl radical) | 104.6 |
| C-H | [CH]=CCC=COC(C=C)Cc1ccccc1 + [H] (hydrogen atom) | 111.6 |
| C-H | C=[C]CC=COC(C=C)Cc1ccccc1 + [H] (hydrogen atom) | 107.7 |
| C-H | C=C[CH]C=COC(C=C)Cc1ccccc1 + [H] (hydrogen atom) | 77.3 |
| C-H | C=CC[C]=COC(C=C)Cc1ccccc1 + [H] (hydrogen atom) | 110.2 |
| C-H | C=CCC=[C]OC(C=C)Cc1ccccc1 + [H] (hydrogen atom) | 109.0 |
| C-H | C=CCC=CO[C](C=C)Cc1ccccc1 + [H] (hydrogen atom) | 83.4 |
| C-H | C=[C]C(Cc1ccccc1)OC=CCC=C + [H] (hydrogen atom) | 108.8 |
| C-H | [CH]=CC(Cc1ccccc1)OC=CCC=C + [H] (hydrogen atom) | 111.4 |
| C-H | C=CCC=COC([CH]c1ccccc1)C=C + [H] (hydrogen atom) | 90.1 |
| C-H | C=CCC=COC(C=C)Cc1[c]cccc1 + [H] (hydrogen atom) | 112.3 |
| C-H | C=CCC=COC(C=C)Cc1c[c]ccc1 + [H] (hydrogen atom) | 112.5 |
| C-H | C=CCC=COC(C=C)Cc1cc[c]cc1 + [H] (hydrogen atom) | 112.8 |

C=CCC=COC(C=C)c1ccccc1

| bond | radicals formed | bond dissociation enthalpy (kcal/mol) |
| --- | --- | --- |
| C-C | [CH]=C (vinyl radical) + [CH2]C=COC(C=C)c1ccccc1 | 84.7 |
| C-C | [CH2]C=C (allyl radical) + [CH]=COC(C=C)c1ccccc1 | 86.9 |
| C-O | [CH]=CCC=C + C=CC([O])c1ccccc1 | 101.5 |
| C-O | C=CCC=C[O] + C=C[CH]c1ccccc1 | 40.9 |
| C-C | C=CCC=CO[CH]c1ccccc1 + [CH]=C (vinyl radical) | 86.0 |
| C-C | C=C[CH]OC=CCC=C + [c]1ccccc1 (phenyl radical) | 86.0 |
| C-H | [CH]=CCC=COC(C=C)c1ccccc1 + [H] (hydrogen atom) | 110.7 |
| C-H | C=[C]CC=COC(C=C)c1ccccc1 + [H] (hydrogen atom) | 107.7 |
| C-H | C=C[CH]C=COC(C=C)c1ccccc1 + [H] (hydrogen atom) | 76.9 |
| C-H | C=CC[C]=COC(C=C)c1ccccc1 + [H] (hydrogen atom) | 108.7 |
| C-H | C=CCC=[C]OC(C=C)c1ccccc1 + [H] (hydrogen atom) | 108.1 |
| C-H | C=CCC=CO[C](C=C)c1ccccc1 + [H] (hydrogen atom) | 80.1 |
| C-H | C=[C]C(OC=CCC=C)c1ccccc1 + [H] (hydrogen atom) | 109.5 |
| C-H | [CH]=CC(OC=CCC=C)c1ccccc1 + [H] (hydrogen atom) | 111.8 |
| C-H | C=CCC=COC(C=C)c1[c]cccc1 + [H] (hydrogen atom) | 112.7 |
| C-H | C=CCC=COC(C=C)c1c[c]ccc1 + [H] (hydrogen atom) | 112.6 |
| C-H | C=CCC=COC(C=C)c1cc[c]cc1 + [H] (hydrogen atom) | 112.3 |

C=CCOC=CBr

| bond | radicals formed | bond dissociation enthalpy (kcal/mol) |
| --- | --- | --- |
| C-C | [CH]=C (vinyl radical) + [CH2]OC=CBr | 98.5 |
| C-O | [CH2]C=C (allyl radical) + [O]C=CBr | 46.0 |
| C-O | C=CC[O] + [CH]=CBr | 98.1 |
| C-Br | [CH]=COCC=C + [Br] (bromine atom) | 79.6 |
| C-H | [CH]=CCOC=CBr + [H] (hydrogen atom) | 111.5 |
| C-H | C=[C]COC=CBr + [H] (hydrogen atom) | 109.0 |
| C-H | C=C[CH]OC=CBr + [H] (hydrogen atom) | 83.4 |
| C-H | C=CCO[C]=CBr + [H] (hydrogen atom) | 107.1 |
| C-H | C=CCOC=[C]Br + [H] (hydrogen atom) | 110.1 |